Vibrations of CO[C@@H]1CCCCC[C@@H]2N[C@H](C(F)(F)F)[C@@H]([C@H](O)CN3CCC3)[C@@H]21, C17H29F3N2O2 (calculated, gas phase, harmonic):

Harmonic vibrations (cm^-1): 29, 41, 47, 51, 69, 78, 97, 104, 108, 136, 140, 164, 174, 180, 190, 196, 229, 242, 254, 268, 286, 294, 311, 327, 360, 381, 398, 428, 443, 469, 493, 519, 536, 566, 570, 586, 621, 650, 656, 690, 708, 719, 771, 779, 800, 822, 847, 855, 873, 897, 907, 939, 940, 946, 951, 974, 977, 1004, 1020, 1026, 1039, 1054, 1070, 1079, 1093, 1112, 1123, 1123, 1132, 1137, 1141, 1148, 1157, 1164, 1168, 1176, 1186, 1200, 1203, 1216, 1223, 1228, 1232, 1236, 1246, 1264, 1273, 1274, 1277, 1282, 1293, 1297, 1300, 1307, 1321, 1332, 1341, 1350, 1359, 1365, 1370, 1380, 1388, 1394, 1396, 1396, 1410, 1414, 1425, 1442, 1461, 1478, 1485, 1488, 1491, 1494, 1497, 1502, 1507, 1512, 1519, 1523, 1524, 1535, 2930, 2948, 2958, 2985, 2997, 2998, 3021, 3027, 3030, 3036, 3044, 3053, 3057, 3058, 3061, 3066, 3069, 3071, 3079, 3089, 3091, 3091, 3098, 3103, 3104, 3137, 3159, 3477, 3720
Zero-point energy: 290.5 kcal/mol
Entropy at 298.15 K (vibrations below 60 cm^-1 counted as 60): 670.4 J/(mol K)
Rotational constants (GHz): 0.331, 0.151, 0.127